Computed reaction enthalpies from bond strengths (isolated molecules, 298.15 K, bond dissociation enthalpies in kJ/mol, ±2 kJ/mol)

CCCOc1cccc(CO)c1 + chloromethane (CCl) → COc1cccc(CO)c1 + CCCCl; broken O-C in CCCOc1cccc(CO)c1 283.6, C-Cl in chloromethane (CCl) 349.7; formed O-C in COc1cccc(CO)c1 272.8, C-Cl in CCCCl 356.2; ΔH 633.3 - 629.0 = 4.3 kJ/mol